**Conformers, calculated (isolated molecules, atoms numbered as in the SMILES, hydrogens last, ±0.4 kJ/mol)**

C1=C[C@@H]2C(=C1)C=C[C@H]2Oc1ccccc1

conformer,shape,relative energy (kJ/mol)
1,C7-C8-O9-C10 -167°; C8-O9-C10-C11 3°,0.0
2,C7-C8-O9-C10 -75°; C8-O9-C10-C11 178°,2.0
3,C7-C8-O9-C10 -177°; C8-O9-C10-C11 -115°,7.3

C=C[C@@H]1C=CC2=CC=C[C@H]21

conformer,shape,relative energy (kJ/mol)
1,C1-C2-C3-C4 -123°,0.0
2,C1-C2-C3-C4 127°,3.0

CC(=O)[C@@H]1C=CC2=CC=C[C@@H]21

conformer,shape,relative energy (kJ/mol)
1,C1-C2-C4-C5 50°,0.0
2,C1-C2-C4-C5 -157°,8.0

CC(C)[C@@H]1C=CC2=CC=C[C@@H]21

conformer,shape,relative energy (kJ/mol)
1,C1-C2-C4-C5 -69°,0.0
2,C1-C2-C4-C5 63°,1.9

CC(C)[C@@H]1C=CC2=CC=C[C@H]21

conformer,shape,relative energy (kJ/mol)
1,C1-C2-C4-C5 173°,0.0
2,C1-C2-C4-C5 179°,1.5
3,C1-C2-C4-C5 51°,3.9

CC[C@@H]1C=CC2=CC=C[C@@H]21

conformer,shape,relative energy (kJ/mol)
1,C1-C2-C3-C4 -63°,0.0
2,C1-C2-C3-C4 56°,0.8
3,C1-C2-C3-C4 -167°,1.5